## Enthalpies of isomers (computed, gas phase, 298.15 K)

### C10H17NO2 (±0.2 kcal/mol)

isomer                    ΔH relative to the lowest isomer listed (kcal/mol)
CC(=O)NCC(=O)/C=C\CC(C)C  2.0
CC(=O)NCC(=O)/C=C/CC(C)C  0.0

### C8H10N2 (±0.2 kcal/mol)

isomer             ΔH relative to the lowest isomer listed (kcal/mol)
N/C=C/c1ccc(N)cc1  0.7
N/C=C\c1ccc(N)cc1  0.0

### C15H21N3 (±0.3 kcal/mol)

isomer                                   ΔH relative to the lowest isomer listed (kcal/mol)
C(=N/c1ccccc1)/N1CNC[C@@H]2CCCC[C@H]21   4.0
C(=N/c1ccccc1)/N1CNC[C@@H]2CCCC[C@@H]21  3.2
C(=N\c1ccccc1)/N1CNC[C@@H]2CCCC[C@H]21   0.7
C(=N\c1ccccc1)/N1CNC[C@@H]2CCCC[C@@H]21  0.0

### C4H6N2S (±0.17 kcal/mol)

isomer       ΔH relative to the lowest isomer listed (kcal/mol)
N#CC/N=C\CS  2.6
N#CC/N=C/CS  0.0

### C10H21ClN2OS (±0.2 kcal/mol)

isomer                                  ΔH relative to the lowest isomer listed (kcal/mol)
CCO[C@@](C)(Cl)[C@H](C)N1CCCS[C@H]1N    1.7
CCO[C@@](C)(Cl)[C@@H](C)N1CCCS[C@H]1N   1.5
CCO[C@@](C)(Cl)[C@H](C)N1CCCS[C@@H]1N   1.1
CCO[C@@](C)(Cl)[C@@H](C)N1CCCS[C@@H]1N  0.0

### C8H14O3S (±0.2 kcal/mol)

isomer                                ΔH relative to the lowest isomer listed (kcal/mol)
CC(=O)O[C@@H]1CC[C@@H]([S@@](C)=O)C1  0.9
CC(=O)O[C@@H]1CC[C@H]([S@](C)=O)C1    0.4
CC(=O)O[C@@H]1CC[C@@H]([S@](C)=O)C1   0.3
CC(=O)O[C@@H]1CC[C@H]([S@@](C)=O)C1   0.0

### C6H13FO (±0.4 kcal/mol)

isomer               ΔH relative to the lowest isomer listed (kcal/mol)
OCCCCCCF             6.9
CC(C)(C)[C@@H](O)CF  0.0

### C6H12O3S (±0.5 kcal/mol)

isomer                       ΔH relative to the lowest isomer listed (kcal/mol)
COC[C@@H](CC=O)[S@](C)=O     46.3
C=CS(=O)(=O)CCCOC            46.1
CS(=O)(=O)CCC[C@@H]1CO1      43.2
C=CS(=O)(=O)CCCCO            36.8
C[S@@](=O)C[C@H](CO)CC=O     34.2
C=C[C@@H](CO)CS(C)(=O)=O     32.3
C[C@@H](CC=O)CS(C)(=O)=O     18.9
CC(=O)CCCS(C)(=O)=O          11.5
COC(=O)[C@@H](CO)CSC         9.9
CCC[C@@H](C(=O)O)[S@@](C)=O  9.6
CSC[C@@H](CCO)C(=O)O         2.3
CSC[C@@H](CO)CC(=O)O         0.0